# Conformers (computed, isolated molecules, atoms numbered as in the SMILES, hydrogens last, ±0.004 eV)

## Nc1ccc([C@@H](Cl)C[C@@H]2CO2)cc1

{"conformer": "1", "shape": "H14-N1-C2-C3 156°; C4-C5-C6-Cl7 -58°; C5-C6-C8-C9 61°; C6-C8-C9-C10 140°", "energy_above_the_lowest_ev": 0.000}
{"conformer": "2", "shape": "H14-N1-C2-C3 -26°; C4-C5-C6-Cl7 122°; C5-C6-C8-C9 63°; C6-C8-C9-C10 -94°", "energy_above_the_lowest_ev": 0.036}
{"conformer": "3", "shape": "H14-N1-C2-C3 -157°; C4-C5-C6-Cl7 117°; C5-C6-C8-C9 174°; C6-C8-C9-C10 -90°", "energy_above_the_lowest_ev": 0.050}
{"conformer": "4", "shape": "H14-N1-C2-C3 157°; C4-C5-C6-Cl7 -39°; C5-C6-C8-C9 -59°; C6-C8-C9-C10 -95°", "energy_above_the_lowest_ev": 0.076}

## Nc1ccc([C@@H](Cl)C[C@H]2CO2)cc1

{"conformer": "1", "shape": "H14-N1-C2-C3 26°; C4-C5-C6-Cl7 -64°; C5-C6-C8-C9 173°; C6-C8-C9-C10 -140°", "energy_above_the_lowest_ev": 0.000}
{"conformer": "2", "shape": "H14-N1-C2-C3 157°; C4-C5-C6-Cl7 -64°; C5-C6-C8-C9 59°; C6-C8-C9-C10 89°", "energy_above_the_lowest_ev": 0.034}
{"conformer": "3", "shape": "H14-N1-C2-C3 -26°; C4-C5-C6-Cl7 115°; C5-C6-C8-C9 174°; C6-C8-C9-C10 99°", "energy_above_the_lowest_ev": 0.035}
{"conformer": "4", "shape": "H14-N1-C2-C3 -156°; C4-C5-C6-Cl7 145°; C5-C6-C8-C9 -60°; C6-C8-C9-C10 93°", "energy_above_the_lowest_ev": 0.046}
{"conformer": "5", "shape": "H14-N1-C2-C3 26°; C4-C5-C6-Cl7 111°; C5-C6-C8-C9 59°; C6-C8-C9-C10 -157°", "energy_above_the_lowest_ev": 0.072}

## Nc1ccc([C@@H](Cl)CCF)cc1

{"conformer": "1", "shape": "H13-N1-C2-C3 -157°; C4-C5-C6-Cl7 124°; C5-C6-C8-C9 61°; C6-C8-C9-F10 62°", "energy_above_the_lowest_ev": 0.000}
{"conformer": "2", "shape": "H13-N1-C2-C3 -156°; C4-C5-C6-Cl7 120°; C5-C6-C8-C9 172°; C6-C8-C9-F10 -62°", "energy_above_the_lowest_ev": 0.004}
{"conformer": "3", "shape": "H13-N1-C2-C3 -157°; C4-C5-C6-Cl7 115°; C5-C6-C8-C9 175°; C6-C8-C9-F10 -175°", "energy_above_the_lowest_ev": 0.055}
{"conformer": "4", "shape": "H13-N1-C2-C3 -157°; C4-C5-C6-Cl7 115°; C5-C6-C8-C9 60°; C6-C8-C9-F10 177°", "energy_above_the_lowest_ev": 0.060}
{"conformer": "5", "shape": "H13-N1-C2-C3 157°; C4-C5-C6-Cl7 146°; C5-C6-C8-C9 -61°; C6-C8-C9-F10 179°", "energy_above_the_lowest_ev": 0.093}